Computed positions (Å), a relaxed molecule. Atoms in the order of the SMILES, hydrogens last

atom  x (Å)   y (Å)   z (Å)
C1    -1.874  -3.686  -1.739
C2    -1.939  -2.583  -1.259
C3    -1.974  -1.248  -0.665
C4    -0.598  -0.812  -0.160
C5    -0.638  0.578   0.444
O6    -1.027  1.568   -0.502
C7    0.691   0.998   1.054
O8    0.583   2.250   1.666
O9    1.616   1.006   -0.004
C10   2.937   1.296   0.419
H11   -1.826  -4.658  -2.163
H12   -2.688  -1.244  0.161
H13   -2.337  -0.530  -1.398
H14   0.123   -0.832  -0.978
H15   -0.245  -1.520  0.593
H16   -1.390  0.622   1.233
H17   -0.322  1.605   -1.157
H18   1.017   0.304   1.833
H19   0.049   2.790   1.072
H20   3.560   1.288   -0.470
H21   3.291   0.533   1.116
H22   2.989   2.272   0.899

Bonds of each atom but hydrogen, with their lengths:
C1: C2 1.205, H11 1.062
C2: C1 1.205, C3 1.462
C3: C2 1.462, C4 1.529, H12 1.092, H13 1.088
C4: C3 1.529, C5 1.516, H14 1.091, H15 1.092
C5: C4 1.516, O6 1.423, C7 1.521, H16 1.091
O6: C5 1.423, H17 0.963
C7: C5 1.521, O8 1.398, O9 1.405, H18 1.093
O8: C7 1.398, H19 0.964
O9: C7 1.405, C10 1.417
C10: O9 1.417, H20 1.086, H21 1.092, H22 1.089

Triple bond: C1#C2

SMILES: C#CCC[C@H](O)[C@H](O)OC